## Enthalpies of isomers, calculated (gas phase, 298.15 K)

### C11H23N2OP (±0.03 eV)

isomer: enthalpy above the lowest of these (eV)
CP(C)[C@@H]1CCN[C@]2(CCN)CCO[C@H]12: 0.000
CO[C@@H]1[C@@H](P(C)C)C[C@@]2(N(C)C)NC[C@@H]12: 1.270

### C9H9NO3S (±0.03 eV)

O=C(CS)Nc1cccc(C(=O)O)c1: 0.000
O=C(O)CC(=O)Nc1cccc(S)c1: 0.040
NC(=O)c1cccc(C(=O)OCS)c1: 0.240

### C9H15N (±0.009 eV)

C1CC([C@@H]2N[C@H]2C2CC2)C1: 0.000
C1CC([C@@H]2N[C@@H]2C2CC2)C1: 0.014

### C3H4FNO2 (±0.007 eV)

O=[N+]([O-])/C=C/CF: 0.000
O=[N+]([O-])/C=C\CF: 0.044